Reaction energies, computed (gas phase, 298.15 K, ±2 to 5 kJ/mol)

reaction	type	heat of reaction (kJ/mol)
N + O=C(O)c1ncccc1C(F)(F)F ⇌ NC(=O)c1ncccc1C(F)(F)F + O	reverse of the hydrolysis of the C(=O)-N bond	-14
NC(=O)c1ncc(Cl)cc1C(F)(F)F + Cl ⇌ NC(=O)c1ncccc1C(F)(F)F + ClCl	reverse of the chlorination of the aromatic ring	115
NC(=O)c1nc(Cl)ccc1C(F)(F)F + Cl ⇌ NC(=O)c1ncccc1C(F)(F)F + ClCl	reverse of the chlorination of the aromatic ring	125
Cc1ncccc1C(F)(F)F + NC=O ⇌ NC(=O)c1ncccc1C(F)(F)F + C	reverse of the exchange of groups with methane	-17
NCNC(=O)C(N)c1cccc(Cl)c1 + Cl ⇌ NCNC(=O)C(N)c1ccccc1 + ClCl	reverse of the chlorination of the aromatic ring	119
NC(Cl)NC(=O)C(N)c1ccccc1 + Cl ⇌ NCNC(=O)C(N)c1ccccc1 + ClCl	reverse of the chlorination of a saturated carbon	128
CC(N)c1ccccc1 + NCNC=O ⇌ NCNC(=O)C(N)c1ccccc1 + C	reverse of the exchange of groups with methane	-39
FC1C=CCC(Cl)C1 ⇌ FC1C=CCC=C1 + Cl	reverse of the addition of hydrogen chloride to the C=C bond	62
OC1CC=CC(F)C1 ⇌ FC1C=CCC=C1 + O	reverse of the addition of water to the C=C bond	41
FC1C=CC(Cl)C=C1 + Cl ⇌ FC1C=CCC=C1 + ClCl	reverse of the chlorination of a saturated carbon	119
FC1C=CCC(Br)C1 ⇌ FC1C=CCC=C1 + Br	reverse of the addition of hydrogen bromide to the C=C bond	69
COC(=O)C(N)(F)Cl + Cl ⇌ COC(=O)C(N)F + ClCl	reverse of the chlorination of a saturated carbon	119
CC(N)F + COC=O ⇌ COC(=O)C(N)F + C	reverse of the exchange of groups with methane	-11
NC(F)C(=O)OCCl + Cl ⇌ COC(=O)C(N)F + ClCl	reverse of the chlorination of a saturated carbon	113
CO + NC(F)C(=O)O ⇌ COC(=O)C(N)F + O	reverse of the hydrolysis of the C(=O)-O bond	-23
CP(C)n1c(Cl)nnc1Br + Cl ⇌ CP(C)n1cnnc1Br + ClCl	reverse of the chlorination of the aromatic ring	105
CP(C)n1c(Br)nnc1[N+](=O)[O-] + O ⇌ CP(C)n1cnnc1Br + O[N+](=O)[O-]	reverse of the nitration of the aromatic ring with nitric acid	76
CP(CCl)n1cnnc1Br + Cl ⇌ CP(C)n1cnnc1Br + ClCl	reverse of the chlorination of a saturated carbon	105
CP(C)n1cnnc1Cl + Br ⇌ CP(C)n1cnnc1Br + Cl	reverse of the exchange of bromine for chlorine	-3
OB(O)CC(Br)(C(F)F)C1CC1 ⇌ OB(O)C=C(C(F)F)C1CC1 + Br	reverse of the addition of hydrogen bromide to the C=C bond	66
OB(O)C(O)C(C(F)F)C1CC1 ⇌ OB(O)C=C(C(F)F)C1CC1 + O	reverse of the addition of water to the C=C bond	44
OB(O)C(Br)C(C(F)F)C1CC1 ⇌ OB(O)C=C(C(F)F)C1CC1 + Br	reverse of the addition of hydrogen bromide to the C=C bond	74
OB(O)C(Br)C(Br)(C(F)F)C1CC1 ⇌ OB(O)C=C(C(F)F)C1CC1 + BrBr	reverse of the addition of bromine to the C=C bond	97
CS(=O)(=O)CNC=O + Cc1cccc(C(C)(C)C)c1 ⇌ CC(C)(C)c1cccc(C(=O)NCS(C)(=O)=O)c1 + C	reverse of the exchange of groups with methane	-42
CC(C)(C)c1ccc([N+](=O)[O-])c(C(=O)NCS(C)(=O)=O)c1 + O ⇌ CC(C)(C)c1cccc(C(=O)NCS(C)(=O)=O)c1 + O[N+](=O)[O-]	reverse of the nitration of the aromatic ring with nitric acid	109
CC(C)(C)c1cccc(C(=O)NC(Cl)S(C)(=O)=O)c1 + Cl ⇌ CC(C)(C)c1cccc(C(=O)NCS(C)(=O)=O)c1 + ClCl	reverse of the chlorination of a saturated carbon	102
CC(C)(CCl)c1cccc(C(=O)NCS(C)(=O)=O)c1 + Cl ⇌ CC(C)(C)c1cccc(C(=O)NCS(C)(=O)=O)c1 + ClCl	reverse of the chlorination of a saturated carbon	118
O=C1CC(Cc2ccccc2)OC1=O + [H][H] ⇌ O=C1OC(Cc2ccccc2)CC1O	reverse of the loss of hydrogen from the alcohol	-95
O=C1C=CC(Cc2ccccc2)O1 + O ⇌ O=C1OC(Cc2ccccc2)CC1O	reverse of the loss of water	-29
O=C1OC(Cc2ccccc2)CC1(O)Cl + Cl ⇌ O=C1OC(Cc2ccccc2)CC1O + ClCl	reverse of the chlorination of a saturated carbon	134
O=C1OC(Cl)(Cc2ccccc2)CC1O + Cl ⇌ O=C1OC(Cc2ccccc2)CC1O + ClCl	reverse of the chlorination of a saturated carbon	132